Bond dissociation enthalpies (computed, gas phase, 298.15 K, some bonds left out, machine-learned potential, ±0.02 eV)

CC(C)CC(C=O)N=O

| bond | radicals formed | bond dissociation enthalpy (eV) |
| --- | --- | --- |
| C-N | CC(C)C[CH]C=O + [N]=O | 1.177 |
| C-C | CC(C)C[CH]N=O + [CH]=O | 2.167 |
| C-C | [CH2]C(C)C + O=C[CH]N=O | 2.401 |
| C-H | CC(C)C[C](C=O)N=O + [H] | 2.701 |
| C-C | [CH3] + C[CH]CC(C=O)N=O | 3.819 |
| C-H | CC(C)CC([C]=O)N=O + [H] | 3.896 |
| C-H | C[C](C)CC(C=O)N=O + [H] | 4.210 |
| C-H | CC(C)[CH]C(C=O)N=O + [H] | 4.305 |
| C-H | [CH2]C(C)CC(C=O)N=O + [H] | 4.425 |

c1ncc2c(n1)NC2

| bond | radicals formed | bond dissociation enthalpy (eV) |
| --- | --- | --- |
| C-H | [CH]1Nc2ncncc21 + [H] | 4.064 |
| N-H | c1ncc2c(n1)[N]C2 + [H] | 4.189 |
| C-H | [c]1ncnc2c1CN2 + [H] | 4.648 |
| C-H | [c]1ncc2c(n1)NC2 + [H] | 4.693 |

COCc1ccno1

| bond | radicals formed | bond dissociation enthalpy (eV) |
| --- | --- | --- |
| C-O | C[O] + [CH2]c1ccno1 | 3.079 |
| C-H | CO[CH]c1ccno1 + [H] | 3.632 |
| C-O | [CH3] + [O]Cc1ccno1 | 3.653 |
| C-H | [CH2]OCc1ccno1 + [H] | 4.207 |
| C-C | [CH2]OC + [c]1ccno1 | 4.603 |
| C-H | COCc1c[c]no1 + [H] | 5.059 |
| C-H | COCc1[c]cno1 + [H] | 5.301 |